Calculated enthalpies of isomers (gas phase, 298.15 K)

C4H2F3NS (±0.018 eV):

isomer: ΔH relative to the lowest isomer listed (eV)
FC(F)(F)c1cscn1: 0.000
FC(F)(F)c1cnsc1: 0.087
FC(F)(F)c1ccsn1: 0.110
N#CCC(=S)C(F)(F)F: 1.021

C3H3ClO2 (±0.007 eV):

O=C(O)/C=C/Cl: 0.000
O=C(O)/C=C\Cl: 0.130

C5H9BO2 (±0.008 eV):

C=CC/C=C/B(O)O: 0.000
C=CC/C=C\B(O)O: 0.030

C13H17F2N5O3 (±0.014 eV):

O=C(O)[C@]12CC[C@](NCc3cncnn3)(C(F)F)[C@H]1N[C@H](O)C2: 0.000
O=C(O)[C@]12CC[C@](NCc3cncnn3)(C(F)F)[C@H]1N[C@@H](O)C2: 0.113
O=C(O)[C@]12CC[C@](NCc3cncnn3)(C(F)F)[C@@H]1N[C@@H](O)C2: 0.605
O=C(O)[C@]12CC[C@](NCc3cncnn3)(C(F)F)[C@@H]1N[C@H](O)C2: 0.731

C2H4N2O5 (±0.018 eV):

O=C(O)N(CO)[N+](=O)[O-]: 0.000
O=[N+]([O-])COC[N+](=O)[O-]: 3.070
NCC(=O)OO[N+](=O)[O-]: 3.290
C[C@H](O[N+](=O)[O-])[N+](=O)[O-]: 3.654
O=[N+]([O-])CCO[N+](=O)[O-]: 3.801

C8H6F7N3O3 (±0.013 eV):

Nc1nc([C@H](F)[C@@H](O)C=O)c(OC(F)(F)F)n1C(F)(F)F: 0.000
Nc1nc([C@H](F)[C@H](O)C=O)c(OC(F)(F)F)n1C(F)(F)F: 0.040

C10H12FNO2S (±0.011 eV):

O=S(=O)(c1ccccc1)[C@H]1CC[C@H](F)N1: 0.000
O=S(=O)(c1ccccc1)[C@H]1CC[C@@H](F)N1: 0.081

C7H7F2NO2 (±0.01 eV):

C#CCCC(=O)O/N=C/C(F)F: 0.000
C#CCCC(=O)O/N=C\C(F)F: 0.110